Conformers of CO[C@@H](c1cncnc1)[N+](=O)[O-] (computed, isolated molecules, atoms numbered as in the SMILES, hydrogens last, ±0.4 kJ/mol)

conformer,shape,ΔE (kJ/mol)
1,C1-O2-C3-C4 173°; O2-C3-C4-C5 -153°; O2-C3-N10-O11 155°,0.00
2,C1-O2-C3-C4 -42°; O2-C3-C4-C5 -78°; O2-C3-N10-O11 164°,11.92
3,C1-O2-C3-C4 76°; O2-C3-C4-C5 37°; O2-C3-N10-O11 -39°,16.18